## Proton affinities, calculated (isolated molecules, 298.15 K, ±0.02 eV)

### CC(=O)CNS(=O)(=O)CC(N)=O

ion formed: atom, proton affinity (eV)
- CC(=O)CNS(=O)(=O)CC(N)=[OH+]: O, 9.416
- CC(=[OH+])CNS(=O)(=O)CC(N)=O: O, 9.212
- CC(=O)CNS(=O)(=[OH+])CC(N)=O: O, 8.944

### O=C(NCCc1ccccc1)c1cccc(Cl)c1

- [OH+]=C(NCCc1ccccc1)c1cccc(Cl)c1: O, 9.472

### COC(=O)C(C#N)Cc1ccc(F)cc1

- COC(=[OH+])C(C#N)Cc1ccc(F)cc1: O, 8.340
- COC(=O)C(C#[NH+])Cc1ccc(F)cc1: N, 8.303
- C[OH+]C(=O)C(C#N)Cc1ccc(F)cc1: O, 7.657

### N#Cc1ccc(C=CO)cc1

- [NH+]#Cc1ccc(C=CO)cc1: N, 8.733
- N#Cc1ccc(C=C[OH2+])cc1: O, 7.476